Bond strengths, computed (isolated molecules, 298.15 K, some bonds left out, from a machine-learned potential, ±0.02 eV)

CC(=O)NN1CCC(N)CC1

bond,radicals formed,bond dissociation enthalpy (eV)
C-C,[CH3] (methyl radical) + NC1CCN(N[C]=O)CC1,3.893
C-N,C[C]=O (acetyl radical) + [NH]N1CCC(N)CC1,3.302
N-N,CC([NH])=O + NC1CC[N]CC1,3.159
C-N,CC(=O)NN1CC[CH]CC1 + [NH2] (amino radical),3.767
C-H,[CH2]C(=O)NN1CCC(N)CC1 + [H] (hydrogen atom),4.319
N-H,CC(=O)[N]N1CCC(N)CC1 + [H] (hydrogen atom),3.667
C-H,CC(=O)NN1[CH]CC(N)CC1 + [H] (hydrogen atom),4.066
C-H,CC(=O)NN1C[CH]C(N)CC1 + [H] (hydrogen atom),4.382
C-H,CC(=O)NN1CC[C](N)CC1 + [H] (hydrogen atom),3.958
N-H,CC(=O)NN1CCC([NH])CC1 + [H] (hydrogen atom),4.380

CC(=O)NN1CCC(O)CC1

bond,radicals formed,bond dissociation enthalpy (eV)
C-C,[CH3] (methyl radical) + O=[C]NN1CCC(O)CC1,3.794
C-N,C[C]=O (acetyl radical) + [NH]N1CCC(O)CC1,3.308
N-N,CC([NH])=O + OC1CC[N]CC1,3.140
C-O,CC(=O)NN1CC[CH]CC1 + [OH] (hydroxyl radical),4.155
C-H,[CH2]C(=O)NN1CCC(O)CC1 + [H] (hydrogen atom),4.261
N-H,CC(=O)[N]N1CCC(O)CC1 + [H] (hydrogen atom),3.645
C-H,CC(=O)NN1[CH]CC(O)CC1 + [H] (hydrogen atom),4.060
C-H,CC(=O)NN1C[CH]C(O)CC1 + [H] (hydrogen atom),4.430
C-H,CC(=O)NN1CC[C](O)CC1 + [H] (hydrogen atom),4.135
O-H,CC(=O)NN1CCC([O])CC1 + [H] (hydrogen atom),4.608

CC(=O)NN1CCC(OC(C)=O)CC1

bond,radicals formed,bond dissociation enthalpy (eV)
C-C,[CH3] (methyl radical) + CC(=O)OC1CCN(N[C]=O)CC1,3.702
C-N,C[C]=O (acetyl radical) + CC(=O)OC1CCN([NH])CC1,3.208
N-N,CC([NH])=O + CC(=O)OC1CC[N]CC1,3.044
C-O,CC(=O)NN1CC[CH]CC1 + CC([O])=O,3.830
C-O,CC(=O)NN1CCC([O])CC1 + C[C]=O (acetyl radical),4.285
C-C,CC(=O)NN1CCC(O[C]=O)CC1 + [CH3] (methyl radical),3.998
C-H,[CH2]C(=O)NN1CCC(OC(C)=O)CC1 + [H] (hydrogen atom),4.168
N-H,CC(=O)[N]N1CCC(OC(C)=O)CC1 + [H] (hydrogen atom),3.566
C-H,CC(=O)NN1[CH]CC(OC(C)=O)CC1 + [H] (hydrogen atom),4.030
C-H,CC(=O)NN1C[CH]C(OC(C)=O)CC1 + [H] (hydrogen atom),4.350
C-H,CC(=O)NN1CC[C](OC(C)=O)CC1 + [H] (hydrogen atom),4.282
C-H,[CH2]C(=O)OC1CCN(NC(C)=O)CC1 + [H] (hydrogen atom),4.174

CC(=O)NN1CCC(c2ccccc2)CC1

bond,radicals formed,bond dissociation enthalpy (eV)
C-C,[CH3] (methyl radical) + O=[C]NN1CCC(c2ccccc2)CC1,3.792
C-N,C[C]=O (acetyl radical) + [NH]N1CCC(c2ccccc2)CC1,3.303
N-N,CC([NH])=O + c1ccc(C2CC[N]CC2)cc1,3.153
C-C,CC(=O)NN1CC[CH]CC1 + [c]1ccccc1 (phenyl radical),4.435
C-H,[CH2]C(=O)NN1CCC(c2ccccc2)CC1 + [H] (hydrogen atom),4.261
N-H,CC(=O)[N]N1CCC(c2ccccc2)CC1 + [H] (hydrogen atom),3.659
C-H,CC(=O)NN1[CH]CC(c2ccccc2)CC1 + [H] (hydrogen atom),4.072
C-H,CC(=O)NN1C[CH]C(c2ccccc2)CC1 + [H] (hydrogen atom),4.347
C-H,CC(=O)NN1CC[C](c2ccccc2)CC1 + [H] (hydrogen atom),3.850
C-H,CC(=O)NN1CCC(c2[c]cccc2)CC1 + [H] (hydrogen atom),4.854
C-H,CC(=O)NN1CCC(c2c[c]ccc2)CC1 + [H] (hydrogen atom),4.879
C-H,CC(=O)NN1CCC(c2cc[c]cc2)CC1 + [H] (hydrogen atom),4.900

CC(=O)OC1CCN(Br)CC1

bond,radicals formed,bond dissociation enthalpy (eV)
C-C,[CH3] (methyl radical) + O=[C]OC1CCN(Br)CC1,4.081
C-O,C[C]=O (acetyl radical) + [O]C1CCN(Br)CC1,4.387
C-O,CC([O])=O + BrN1CC[CH]CC1,3.925
Br-N,CC(=O)OC1CC[N]CC1 + [Br] (bromine atom),2.118
C-H,[CH2]C(=O)OC1CCN(Br)CC1 + [H] (hydrogen atom),4.274
C-H,CC(=O)O[C]1CCN(Br)CC1 + [H] (hydrogen atom),4.325
C-H,CC(=O)OC1[CH]CN(Br)CC1 + [H] (hydrogen atom),4.416

CC(=O)OC1CCN(C(C)(C)C)CC1

bond,radicals formed,bond dissociation enthalpy (eV)
C-C,[CH3] (methyl radical) + CC(C)(C)N1CCC(O[C]=O)CC1,4.058
C-O,C[C]=O (acetyl radical) + CC(C)(C)N1CCC([O])CC1,4.368
C-O,CC([O])=O + CC(C)(C)N1CC[CH]CC1,3.948
C-N,CC(=O)OC1CC[N]CC1 + C[C](C)C (tert-butyl radical),3.297
C-C,C[C](C)N1CCC(OC(C)=O)CC1 + [CH3] (methyl radical),3.512
C-H,[CH2]C(=O)OC1CCN(C(C)(C)C)CC1 + [H] (hydrogen atom),4.269
C-H,CC(=O)O[C]1CCN(C(C)(C)C)CC1 + [H] (hydrogen atom),4.318
C-H,CC(=O)OC1[CH]CN(C(C)(C)C)CC1 + [H] (hydrogen atom),4.410
C-H,CC(=O)OC1C[CH]N(C(C)(C)C)CC1 + [H] (hydrogen atom),3.954
C-H,[CH2]C(C)(C)N1CCC(OC(C)=O)CC1 + [H] (hydrogen atom),4.384

CC(=O)OC1CCN(C(C)C)CC1

bond,radicals formed,bond dissociation enthalpy (eV)
C-C,[CH3] (methyl radical) + CC(C)N1CCC(O[C]=O)CC1,4.061
C-O,C[C]=O (acetyl radical) + CC(C)N1CCC([O])CC1,4.370
C-O,CC([O])=O + CC(C)N1CC[CH]CC1,3.943
C-N,CC(=O)OC1CC[N]CC1 + C[CH]C (isopropyl radical),3.421
C-C,C[CH]N1CCC(OC(C)=O)CC1 + [CH3] (methyl radical),3.518
C-H,[CH2]C(=O)OC1CCN(C(C)C)CC1 + [H] (hydrogen atom),4.270
C-H,CC(=O)O[C]1CCN(C(C)C)CC1 + [H] (hydrogen atom),4.317
C-H,CC(=O)OC1[CH]CN(C(C)C)CC1 + [H] (hydrogen atom),4.392
C-H,CC(=O)OC1C[CH]N(C(C)C)CC1 + [H] (hydrogen atom),3.948
C-H,C[C](C)N1CCC(OC(C)=O)CC1 + [H] (hydrogen atom),4.005
C-H,[CH2]C(C)N1CCC(OC(C)=O)CC1 + [H] (hydrogen atom),4.404

CC(=O)OC1CCN(C(N)=O)CC1

bond,radicals formed,bond dissociation enthalpy (eV)
C-C,[CH3] (methyl radical) + NC(=O)N1CCC(O[C]=O)CC1,4.064
C-O,C[C]=O (acetyl radical) + NC(=O)N1CCC([O])CC1,4.382
C-O,CC([O])=O + NC(=O)N1CC[CH]CC1,3.921
C-N,CC(=O)OC1CC[N]CC1 + N[C]=O,3.890
C-N,CC(=O)OC1CCN([C]=O)CC1 + [NH2] (amino radical),4.109
C-H,[CH2]C(=O)OC1CCN(C(N)=O)CC1 + [H] (hydrogen atom),4.270
C-H,CC(=O)O[C]1CCN(C(N)=O)CC1 + [H] (hydrogen atom),4.307
C-H,CC(=O)OC1[CH]CN(C(N)=O)CC1 + [H] (hydrogen atom),4.430
C-H,CC(=O)OC1C[CH]N(C(N)=O)CC1 + [H] (hydrogen atom),4.045
N-H,CC(=O)OC1CCN(C([NH])=O)CC1 + [H] (hydrogen atom),4.626